Calculated deprotonation enthalpies (isolated molecules, 298.15 K, ±0.02 eV):

**CCC(CCN)OC(C)=O**

{"ion_formed": "[CH2-]C(=O)OC(CC)CCN", "atom": "C", "deprotonation_enthalpy_ev": 15.915}
{"ion_formed": "CCC(CC[NH-])OC(C)=O", "atom": "N", "deprotonation_enthalpy_ev": 16.987}

**CCC(Cc1ccc(C(F)(F)F)cc1)OC(C)=O**

{"ion_formed": "[CH2-]C(=O)OC(CC)Cc1ccc(C(F)(F)F)cc1", "atom": "C", "deprotonation_enthalpy_ev": 15.748}

**CCC(Cc1ccncc1)OC(C)=O**

{"ion_formed": "[CH2-]C(=O)OC(CC)Cc1ccncc1", "atom": "C", "deprotonation_enthalpy_ev": 15.794}

**CCCC(C)OC(C)=O**

{"ion_formed": "[CH2-]C(=O)OC(C)CCC", "atom": "C", "deprotonation_enthalpy_ev": 16.084}

**CCCC(OC(C)=O)OC(C)=O**

{"ion_formed": "[CH2-]C(=O)OC(CCC)OC(C)=O", "atom": "C", "deprotonation_enthalpy_ev": 15.751}

**COC(=O)C(CCC(C)=O)OC(C)=O**

{"ion_formed": "COC(=O)C(C[CH-]C(C)=O)OC(C)=O", "atom": "C", "deprotonation_enthalpy_ev": 15.613}
{"ion_formed": "[CH2-]C(=O)OC(CCC(C)=O)C(=O)OC", "atom": "C", "deprotonation_enthalpy_ev": 15.737}
{"ion_formed": "[CH2-]C(=O)CCC(OC(C)=O)C(=O)OC", "atom": "C", "deprotonation_enthalpy_ev": 15.791}
{"ion_formed": "COC(=O)[C-](CCC(C)=O)OC(C)=O", "atom": "C", "deprotonation_enthalpy_ev": 15.906}

**COC(=O)CC(CC(C)=O)OC(C)=O**

{"ion_formed": "COC(=O)CC([CH-]C(C)=O)OC(C)=O", "atom": "C", "deprotonation_enthalpy_ev": 15.357}
{"ion_formed": "COC(=O)[CH-]C(CC(C)=O)OC(C)=O", "atom": "C", "deprotonation_enthalpy_ev": 15.428}
{"ion_formed": "[CH2-]C(=O)CC(CC(=O)OC)OC(C)=O", "atom": "C", "deprotonation_enthalpy_ev": 15.655}
{"ion_formed": "[CH2-]C(=O)OC(CC(C)=O)CC(=O)OC", "atom": "C", "deprotonation_enthalpy_ev": 15.726}

**COC(=O)CC(OC(C)=O)c1ccc(F)cc1**

{"ion_formed": "COC(=O)[CH-]C(OC(C)=O)c1ccc(F)cc1", "atom": "C", "deprotonation_enthalpy_ev": 15.397}
{"ion_formed": "[CH2-]C(=O)OC(CC(=O)OC)c1ccc(F)cc1", "atom": "C", "deprotonation_enthalpy_ev": 15.754}

**COC(COC(F)(F)F)OC(C)=O**

{"ion_formed": "[CH2-]C(=O)OC(COC(F)(F)F)OC", "atom": "C", "deprotonation_enthalpy_ev": 15.625}

**COC(CS(C)(=O)=O)OC(C)=O**

{"ion_formed": "COC([CH-]S(C)(=O)=O)OC(C)=O", "atom": "C", "deprotonation_enthalpy_ev": 15.460}
{"ion_formed": "[CH2-]C(=O)OC(CS(C)(=O)=O)OC", "atom": "C", "deprotonation_enthalpy_ev": 15.463}
{"ion_formed": "[CH2-]S(=O)(=O)CC(OC)OC(C)=O", "atom": "C", "deprotonation_enthalpy_ev": 15.750}

**COCC(COc1ccccc1)OC(C)=O**

{"ion_formed": "[CH2-]C(=O)OC(COC)COc1ccccc1", "atom": "C", "deprotonation_enthalpy_ev": 15.769}

**COCC(C[Si](C)(C)C)OC(C)=O**

{"ion_formed": "[CH2-]C(=O)OC(COC)C[Si](C)(C)C", "atom": "C", "deprotonation_enthalpy_ev": 15.867}